**Conformers (computed, gas phase, atoms numbered as in the SMILES, hydrogens last, ±0.1 kcal/mol)**

O[C@@H]1NCC[C@H]1Oc1ncc2ccc3c(c2n1)CCC[C@@H]3C(F)F:

conformer: shape | relative energy (kcal/mol)
1: H25-O1-C2-N3 -26°; C5-C6-O7-C8 -170°; C6-O7-C8-N9 179°; C20-C21-C22-F23 -75° | 0.00
2: H25-O1-C2-N3 -26°; C5-C6-O7-C8 -81°; C6-O7-C8-N9 178°; C20-C21-C22-F23 -74° | 0.43
3: H25-O1-C2-N3 -25°; C5-C6-O7-C8 -80°; C6-O7-C8-N9 -2°; C20-C21-C22-F23 174° | 0.85
4: H25-O1-C2-N3 -28°; C5-C6-O7-C8 -170°; C6-O7-C8-N9 1°; C20-C21-C22-F23 60° | 1.68

O[C@@H]1NCC[C@H]1Oc1ncc2ccc3c(c2n1)CCC[C@H]3C(F)F:

1: H25-O1-C2-N3 -24°; C5-C6-O7-C8 -170°; C6-O7-C8-N9 180°; C20-C21-C22-F23 -173° | 0.00
2: H25-O1-C2-N3 175°; C5-C6-O7-C8 -170°; C6-O7-C8-N9 174°; C20-C21-C22-F23 61° | 1.71
3: H25-O1-C2-N3 173°; C5-C6-O7-C8 -170°; C6-O7-C8-N9 173°; C20-C21-C22-F23 -161° | 2.09
4: H25-O1-C2-N3 176°; C5-C6-O7-C8 -171°; C6-O7-C8-N9 -6°; C20-C21-C22-F23 -60° | 2.64
5: H25-O1-C2-N3 174°; C5-C6-O7-C8 -175°; C6-O7-C8-N9 178°; C20-C21-C22-F23 -59°; hydrogen bond O1-H···N17 2.17 Å | 2.69

O[C@@H]1NCC[C@@H]2CCCCCC[C@@H]21:

1: H14-O1-C2-N3 -47°; O1 on C2 equatorial; C7 on C6 equatorial; C12 on C13 axial | 0.00
2: H14-O1-C2-N3 -167°; O1 on C2 equatorial; C7 on C6 equatorial; C12 on C13 axial | 2.21
3: H14-O1-C2-N3 -30° | 2.37
4: H14-O1-C2-N3 170°; O1 on C2 equatorial; C7 on C6 equatorial; C12 on C13 axial | 3.78
5: H14-O1-C2-N3 -65° | 4.70

O[C@@H]1NCC[C@@H]2CCCCCC[C@H]21:

conformer: shape; relative energy (kcal/mol)
1: H14-O1-C2-N3 -41°; 0.00
2: H14-O1-C2-N3 73°; 1.20
3: H14-O1-C2-N3 73°; 1.72
4: H14-O1-C2-N3 -47°; 1.81
5: H14-O1-C2-N3 37°; 2.34

O[C@@H]1NCC[C@H]2CCCCCC[C@@H]21:

conformer: shape | relative energy (kcal/mol)
1: H14-O1-C2-N3 -44°; O1 on C2 axial; C7 on C6 equatorial; C12 on C13 equatorial | 0.00
2: H14-O1-C2-N3 -176°; O1 on C2 axial; C7 on C6 equatorial; C12 on C13 equatorial | 0.67
3: H14-O1-C2-N3 -45°; O1 on C2 axial; C7 on C6 equatorial; C12 on C13 equatorial | 0.77
4: H14-O1-C2-N3 -34° | 4.43
5: H14-O1-C2-N3 -50° | 6.12

O[C@@H]1NCC[C@H]2CCCCCC[C@H]21:

1: H14-O1-C2-N3 -61°; O1 on C2 axial; C7 on C6 equatorial; C12 on C13 axial | 0.00
2: H14-O1-C2-N3 50°; O1 on C2 equatorial; C7 on C6 axial; C12 on C13 equatorial | 2.17
3: H14-O1-C2-N3 34° | 4.85
4: H14-O1-C2-N3 -164°; O1 on C2 equatorial; C7 on C6 axial; C12 on C13 equatorial | 4.91
5: H14-O1-C2-N3 -49° | 5.97